Calculated bond strengths of C#CCOCOCC1CCC1 (isolated molecules, 298.15 K, ±0.5 kcal/mol)

bond,radicals formed,bond dissociation enthalpy (kcal/mol)
C-H,[C]#CCOCOCC1CCC1 + [H],133.1
C-C,[C]#C + [CH2]OCOCC1CCC1,120.2
C-H,C#CCOCOCC1[CH]CC1 + [H],100.5
C-H,C#CCOCOCC1C[CH]C1 + [H],100.1
C-H,C#CCOCOC[C]1CCC1 + [H],99.5
C-H,C#CCO[CH]OCC1CCC1 + [H],98.3
C-H,C#CCOCO[CH]C1CCC1 + [H],94.6
C-O,C#CC[O] + [CH2]OCC1CCC1,90.3
C-O,C#CCO[CH2] + [O]CC1CCC1,89.4
C-C,C#CCOCO[CH2] + [CH]1CCC1,88.6
C-H,C#C[CH]OCOCC1CCC1 + [H],85.9
C-O,C#CCOC[O] + [CH2]C1CCC1,84.5
C-O,C#C[CH2] + [O]COCC1CCC1,71.8